**Conformers of C[S@@](=O)[C@H]1CC[C@@H](c2cccs2)CC1 (calculated, isolated molecules, atoms numbered as in the SMILES, hydrogens last, machine-learned potential, ±0.1 kcal/mol)**

conformer,shape,ΔE (kcal/mol)
1,C1-S2-C4-C5 -63°; C6-C7-C8-C9 -18°; S2 on C4 equatorial; C8 on C7 axial,0.00
2,C1-S2-C4-C5 177°; C6-C7-C8-C9 66°; S2 on C4 equatorial; C8 on C7 axial,0.49
3,C1-S2-C4-C5 70°; C6-C7-C8-C9 -118°; S2 on C4 equatorial; C8 on C7 axial,0.80
4,C1-S2-C4-C5 -59°; C6-C7-C8-C9 -116°; S2 on C4 equatorial; C8 on C7 axial,0.97
5,C1-S2-C4-C5 175°; C6-C7-C8-C9 39°,3.10